**Heart of single atoms of Si, Si20, calculated**

Start (Å):
Si -0.06 2.00 0.12
Si 0.81 3.74 -0.06
Si 2.59 4.73 -0.03
Si 4.57 4.57 -0.03
Si 5.99 3.42 -0.09
Si 6.56 1.38 -0.02
Si 5.78 -0.32 0.09
Si 4.55 -1.81 0.07
Si 3.21 -3.21 0.01
Si 1.76 -4.56 0.09
Si 0.38 -5.97 -0.09
Si -1.75 -4.60 -0.04
Si -3.22 -3.28 -0.09
Si -4.59 -1.92 0.03
Si -5.87 -0.31 -0.01
Si -6.52 1.37 0.03
Si -5.95 3.51 0.15
Si -4.49 4.67 -0.03
Si -2.55 4.75 0.01
Si -0.90 3.85 -0.01

Relaxed: Si20
Energy released: 796 kcal/mol, ±2%